**Calculated reaction energies (isolated molecules, 298.15 K, machine-learned potential, ±3 kJ/mol)**

| reaction | type | ΔH (kJ/mol) | Gibbs energy of reaction (kJ/mol) |
| --- | --- | --- | --- |
| Cc1ccc(Br)nc1 + ClCl (chlorine) = Cc1cnc(Br)cc1Cl + Cl (hydrogen chloride) | chlorination of the aromatic ring | -124.2 | -119.6 |